# Electron affinities of radicals, computed (gas phase, 298.15 K, machine-learned potential, ±3 kJ/mol)

| radical | anion | electron affinity (kJ/mol) |
| --- | --- | --- |
| COC(=O)c1cc2ccc(C[NH])cc2o1 | COC(=O)c1cc2ccc(C[NH-])cc2o1 | 127 |
| COC(=O)c1cc2ccc([NH])cc2o1 | COC(=O)c1cc2ccc([NH-])cc2o1 | 209 |
| [CH2]C(=O)Nc1ccc2cc(C(=O)OC)oc2c1 | [CH2-]C(=O)Nc1ccc2cc(C(=O)OC)oc2c1 | 210 |
| COC(=O)c1cc2ccc(C[O])cc2o1 | COC(=O)c1cc2ccc(C[O-])cc2o1 | 231 |
| [CH2]C(=O)c1cc2ccc(C(=O)OC)cc2o1 | [CH2-]C(=O)c1cc2ccc(C(=O)OC)cc2o1 | 238 |
| COC(=O)c1cc2ccc([O])cc2o1 | COC(=O)c1cc2ccc([O-])cc2o1 | 258 |
| COC(=O)c1cc2ccc([S])cc2o1 | COC(=O)c1cc2ccc([S-])cc2o1 | 259 |
| COC(=O)c1cc2ccc([N]C(C)=O)cc2o1 | COC(=O)c1cc2ccc([N-]C(C)=O)cc2o1 | 282 |